# Geometry and vibrations, computed (isolated molecules, Å, at the energy minimum)

## OC[C@@H]1CO[C@@H](Br)C1, C5H9BrO2

Vibrational wavenumbers, cm⁻¹: 25, 117, 131, 195, 263, 292, 324, 407, 459, 558, 679, 781, 857, 935, 946, 968, 976, 1032, 1082, 1095, 1141, 1160, 1186, 1232, 1253, 1259, 1286, 1312, 1327, 1338, 1382, 1405, 1459, 1488, 1518, 1530, 2992, 3036, 3040, 3074, 3096, 3143, 3151, 3172, 3857
Zero-point energy: 371 kJ/mol
Entropy at 298.15 K (vibrations below 60 cm^-1 counted as 60): 386.8 J/(mol K)
Rotational constants (GHz): 3.555, 0.644, 0.633

17
OC[C@@H]1CO[C@@H](Br)C1 C5H9BrO2
O -1.789 -1.005 -1.682
C -0.436 -1.033 -1.256
C -0.367 -0.370 0.100
C -0.711 1.128 0.041
O 0.493 1.832 0.391
C 1.224 1.015 1.210
Br 0.528 1.069 3.090
C 1.061 -0.390 0.666
H -1.845 -1.385 -2.559
H 0.206 -0.488 -1.957
H -0.069 -2.062 -1.187
H -1.055 -0.882 0.771
H -1.002 1.460 -0.951
H -1.489 1.392 0.755
H 2.234 1.395 1.303
H 1.229 -1.161 1.410
H 1.786 -0.515 -0.143

## OC[C@@H]1CO[C@H](Br)C1, C5H9BrO2

Vibrational wavenumbers, cm⁻¹: 54, 118, 146, 200, 262, 302, 326, 385, 454, 552, 678, 792, 845, 916, 949, 965, 989, 1052, 1082, 1088, 1124, 1155, 1192, 1238, 1250, 1263, 1288, 1303, 1332, 1342, 1376, 1410, 1459, 1491, 1517, 1534, 3010, 3054, 3058, 3067, 3090, 3135, 3154, 3173, 3860
Zero-point energy: 371 kJ/mol
Entropy at 298.15 K (vibrations below 60 cm^-1 counted as 60): 385.7 J/(mol K)
Rotational constants (GHz): 2.294, 0.865, 0.756

17
OC[C@@H]1CO[C@H](Br)C1 C5H9BrO2
O 2.066 0.571 -1.423
C 1.223 0.935 -0.339
C 0.589 -0.339 0.173
C -0.285 -1.014 -0.897
O -1.518 -1.358 -0.246
C -1.742 -0.424 0.726
Br -2.547 1.245 -0.056
C -0.391 -0.094 1.336
H 2.411 1.368 -1.826
H 0.441 1.628 -0.663
H 1.799 1.411 0.460
H 1.386 -1.012 0.483
H 0.131 -1.934 -1.294
H -0.497 -0.328 -1.718
H -2.514 -0.771 1.401
H -0.209 -0.798 2.147
H -0.345 0.914 1.737